# Electron affinities of radicals, calculated (isolated molecules, 298.15 K, from a machine-learned potential, ±1.9 kJ/mol)

radical,anion,electron affinity (kJ/mol)
N#C[CH]CCN=[N+]=[N-],N#C[CH-]CCN=[N+]=[N-],172
[N-]=[N+]=NCCB([O])O,[N-]=[N+]=NCCB([O-])O,333
[N-]=[N+]=NCCC([NH])=O,[N-]=[N+]=NCCC([NH-])=O,301